# Bonds broken and formed, calculated (isolated molecules, 298.15 K, bond dissociation enthalpies in kcal/mol, ±0.6 kcal/mol)

O=C(O)c1nc(C(F)(F)F)cs1 + OO -> OC(F)(F)F + O=C(O)c1nc(O)cs1; broken C-C in O=C(O)c1nc(C(F)(F)F)cs1 110.5, O-O in OO 50.1; formed C-O in OC(F)(F)F 114.6, C-O in O=C(O)c1nc(O)cs1 115.7; ΔH 160.6 - 230.3 = -69.7 kcal/mol

O=C(O)c1nc(C2CC2)cs1 + ClCl -> Cl + O=C(O)c1nc(C2CC2Cl)cs1; broken H-C in O=C(O)c1nc(C2CC2)cs1 108.7, Cl-Cl in ClCl 57.8; formed H-Cl in Cl 103.0, C-Cl in O=C(O)c1nc(C2CC2Cl)cs1 92.6; ΔH 166.5 - 195.6 = -29.1 kcal/mol